Reaction enthalpies from bond strengths (computed, gas phase, 298.15 K, bond dissociation enthalpies in kJ/mol, ±2 kJ/mol)

C1NC2ONCC2CS1 + chlorine (ClCl) → ClC1NOC2NCSCC12 + hydrogen chloride (Cl); broken C-H in C1NC2ONCC2CS1 393.7, Cl-Cl in chlorine (ClCl) 242.0; formed C-Cl in ClC1NOC2NCSCC12 330.2, H-Cl in hydrogen chloride (Cl) 431.1; ΔH 635.7 - 761.3 = -125.6 kJ/mol